**Computed conformers of CC(C)c1ccc(C(N)=O)o1 (isolated molecules, atoms numbered as in the SMILES, hydrogens last, from a machine-learned potential, ±0.1 kcal/mol)**

conformer	shape	relative energy (kcal/mol)
1	C1-C2-C4-C5 117°; C6-C7-C8-N9 -179°; C7-C8-N9-H21 -179°	0.00
2	C1-C2-C4-C5 -62°; C6-C7-C8-N9 180°; C7-C8-N9-H21 1°	1.13
3	C1-C2-C4-C5 -119°; C6-C7-C8-N9 -8°; C7-C8-N9-H21 -171°	2.71
4	C1-C2-C4-C5 118°; C6-C7-C8-N9 -9°; C7-C8-N9-H21 -23°	2.92